## Geometry and vibrations (calculated, isolated molecules, Å, at the energy minimum)

### COc1ccc(C/C(=N/O)SC)cc1, C10H13NO2S

Vibrational wavenumbers, cm⁻¹: 18, 31, 45, 66, 95, 152, 156, 201, 247, 261, 269, 281, 306, 358, 365, 396, 422, 452, 518, 532, 574, 625, 645, 668, 729, 742, 772, 823, 841, 857, 913, 947, 979, 980, 993, 1007, 1032, 1083, 1122, 1136, 1183, 1196, 1212, 1222, 1232, 1285, 1323, 1337, 1355, 1360, 1390, 1454, 1471, 1475, 1480, 1488, 1506, 1518, 1554, 1631, 1659, 1666, 3020, 3050, 3065, 3088, 3107, 3155, 3158, 3176, 3178, 3186, 3204, 3220, 3838
Zero-point energy: 568.7 kJ/mol
Entropy at 298.15 K (vibrations below 60 cm^-1 counted as 60): 507.3 J/(mol K)
Rotational constants (GHz): 1.280, 0.287, 0.275

27
C10H13NO2S
C -1.1497 0.7573 -0.8408
H -0.5881 -0.7601 2.1178
C -1.2352 -1.7474 0.3366
H 4.2427 1.3699 1.0925
O -1.9343 -2.7479 -1.6543
S 2.1328 2.2607 0.2927
H -0.6068 2.7411 0.7861
C 3.5122 1.0939 0.3428
N 1.4217 1.4102 2.8060
C -1.5320 -0.3475 -1.6041
H 2.8636 1.1839 3.9483
C -0.8584 -0.6418 1.0761
C 1.0930 1.7763 1.6248
C -0.8145 0.6313 0.4984
H 3.9483 1.1340 -0.6526
H -1.2751 -2.7330 0.7781
C -1.5755 -1.6039 -1.0110
O 2.8065 1.4328 3.0230
H -0.9147 1.8409 2.2731
H -2.5347 -3.6294 -3.3525
H -3.1402 -1.9708 -3.1533
H -1.1104 1.7312 -1.3111
H 3.1390 0.0918 0.5311
H -1.7862 -0.2100 -2.6434
H -1.4415 -2.2520 -3.6077
C -2.2800 -2.6291 -3.0196
C -0.3824 1.8178 1.3229

### COc1ccc(C/C(=N\O)SC)cc1, C10H13NO2S

Vibrational wavenumbers, cm⁻¹: 14, 35, 63, 79, 107, 156, 183, 186, 202, 258, 278, 286, 328, 365, 377, 412, 421, 426, 482, 514, 522, 620, 647, 712, 738, 772, 782, 824, 843, 861, 916, 944, 951, 982, 987, 1001, 1033, 1083, 1113, 1135, 1183, 1198, 1213, 1227, 1236, 1285, 1323, 1338, 1354, 1359, 1384, 1455, 1465, 1479, 1482, 1484, 1506, 1518, 1554, 1630, 1658, 1667, 3020, 3060, 3062, 3087, 3122, 3157, 3159, 3160, 3174, 3189, 3206, 3219, 3845
Zero-point energy: 568.8 kJ/mol
Entropy at 298.15 K (vibrations below 60 cm^-1 counted as 60): 505.2 J/(mol K)
Rotational constants (GHz): 1.185, 0.296, 0.267

27
C10H13NO2S
C -0.6341 0.9437 -0.8064
H -0.2918 -5.0695 0.3455
O -3.3091 -0.9755 -1.0744
H -2.7215 0.1330 0.8634
C 3.6032 3.0654 -0.2536
H 0.4907 0.4422 2.3386
C -1.7665 -0.3570 1.0420
C 1.5038 2.0059 -0.4809
H -1.4726 0.7028 -1.4460
C 0.4152 1.6961 -1.3000
H -0.6943 -4.0031 -1.0254
C -0.9579 -4.2880 -0.0111
H -1.9877 -4.6304 0.0163
H 4.1119 2.1622 0.0880
H -1.6490 -0.4950 2.1172
H 2.3559 1.7792 1.4878
H -3.7986 -1.3893 -1.7884
C 0.4611 0.7946 1.3155
N -2.5139 -2.0558 -0.6176
C -1.8032 -1.7145 0.3901
O 2.4859 2.7494 -1.0591
S -0.7279 -2.8959 1.1008
H 3.3103 3.6641 0.6108
H 0.4157 2.0568 -2.3187
H 4.2731 3.6419 -0.8826
C 1.5278 1.5555 0.8334
C -0.6268 0.4815 0.5148

### CSc1nc(CN)c(NN)c(NO)c1C=O, C8H13N5O2S

Vibrational wavenumbers, cm⁻¹: 49, 53, 60, 69, 97, 117, 144, 170, 182, 189, 223, 248, 264, 271, 300, 320, 338, 367, 387, 396, 431, 457, 515, 551, 616, 644, 648, 684, 695, 732, 746, 785, 828, 882, 886, 912, 962, 982, 991, 1002, 1007, 1041, 1080, 1089, 1138, 1159, 1177, 1243, 1303, 1306, 1338, 1352, 1358, 1384, 1407, 1434, 1462, 1463, 1477, 1481, 1516, 1548, 1590, 1625, 1653, 1661, 1688, 1706, 3002, 3038, 3063, 3094, 3133, 3159, 3170, 3404, 3474, 3491, 3543, 3556, 3578
Zero-point energy: 601.6 kJ/mol
Entropy at 298.15 K (vibrations below 60 cm^-1 counted as 60): 545.1 J/(mol K)
Rotational constants (GHz): 0.565, 0.433, 0.255

29
C8H13N5O2S
H 0.4338 2.3783 -1.7663
N 0.2689 -0.1092 -2.5169
C 0.0283 0.8835 -0.2652
N -0.2579 0.8384 1.0548
C 0.6277 2.1896 -0.7111
C -1.4763 -2.6651 1.3694
H 2.5136 2.9894 -0.7835
H -1.2028 -3.3261 -0.9478
C -0.9378 -1.4643 0.7726
H -0.9047 1.4093 4.7948
S -1.0694 -0.3433 3.2710
N 1.6871 -0.0640 -2.7580
C -0.7180 -0.3037 1.5420
H 2.1397 0.4577 -2.0083
H 0.3646 1.5661 3.5533
H -0.3254 -1.6244 -2.9593
N 2.0837 2.1092 -0.5293
C -0.1195 -0.1775 -1.1325
O -1.6845 -3.7146 0.7657
H 2.2800 1.9594 0.4532
H -1.7135 -2.6090 2.4405
N -0.8148 -2.4887 -1.3692
H 2.0198 -1.0195 -2.7259
O -0.6376 -2.5432 -2.7398
C -0.6277 -1.4096 -0.6226
C -0.6831 1.3488 3.7316
H 0.1558 2.9819 -0.1268
H -1.3021 2.0461 3.1771
H -0.1277 0.7046 -2.9635

### C=C(C)[C@H](CC=O)Cc1ccc(N)cc1, C13H17NO

Vibrational wavenumbers, cm⁻¹: 30, 45, 50, 58, 73, 97, 154, 160, 198, 211, 271, 273, 310, 330, 387, 404, 417, 446, 469, 498, 545, 555, 564, 636, 653, 719, 738, 754, 798, 831, 836, 851, 873, 894, 917, 952, 969, 971, 996, 1027, 1034, 1064, 1073, 1080, 1094, 1112, 1144, 1194, 1198, 1219, 1238, 1292, 1298, 1305, 1325, 1342, 1355, 1369, 1370, 1418, 1422, 1456, 1470, 1473, 1493, 1495, 1506, 1559, 1633, 1658, 1675, 1698, 1778, 2914, 3024, 3031, 3035, 3037, 3083, 3095, 3104, 3128, 3138, 3161, 3164, 3179, 3182, 3227, 3566, 3668
Zero-point energy: 715.0 kJ/mol
Entropy at 298.15 K (vibrations below 60 cm^-1 counted as 60): 526.7 J/(mol K)
Rotational constants (GHz): 1.162, 0.285, 0.262

32
C13H17NO
H 2.0931 -1.0059 -2.5163
C 0.8915 0.7174 -0.6773
C 1.2012 -0.4525 -2.8660
H 1.0207 -0.4634 2.3266
H 0.4636 2.4204 -2.9783
C 0.0342 -0.8189 2.0542
H 0.1295 -2.4822 3.4046
N -2.2222 -3.6143 2.9189
H -2.5807 -0.0762 0.0602
H 0.3766 1.7233 1.1463
C 1.5935 1.9418 -1.2177
C -1.7394 -2.4339 2.3472
C -2.4902 -1.7404 1.3983
C 2.8885 2.1474 -0.9652
H 3.4028 3.0217 -1.3401
C 0.2152 -0.0852 -1.7972
C -0.7079 -0.1181 1.1025
H -3.4780 -2.0956 1.1344
H -0.6052 0.4716 -2.2503
H -1.8321 -3.8233 3.8229
C 0.7909 2.8970 -2.0528
O 1.0791 -0.1733 -4.0349
H -0.9332 1.6792 -0.0244
H -3.2258 -3.6850 2.9325
H -0.1894 -1.0080 -1.3719
H 1.6501 0.0795 -0.2135
H 3.4644 1.4428 -0.3797
C -0.4665 -1.9573 2.6689
H -0.1028 3.2343 -1.5256
C -0.1283 1.0873 0.4164
H 1.3838 3.7710 -2.3132
C -1.9771 -0.6007 0.7906

### NC(=O)COC(=O)/C=C\C(=O)O, C6H7NO5

Vibrational wavenumbers, cm⁻¹: 23, 36, 71, 86, 121, 135, 195, 271, 307, 317, 401, 442, 485, 508, 512, 558, 627, 645, 656, 694, 736, 823, 829, 864, 881, 964, 995, 1041, 1057, 1115, 1174, 1216, 1261, 1311, 1348, 1387, 1425, 1453, 1467, 1647, 1698, 1768, 1796, 1806, 3103, 3170, 3185, 3220, 3567, 3712, 3770
Zero-point energy: 364.1 kJ/mol
Entropy at 298.15 K (vibrations below 60 cm^-1 counted as 60): 455.5 J/(mol K)
Rotational constants (GHz): 1.734, 0.571, 0.469

19
C6H7NO5
O -0.9325 0.3011 -1.5544
C 0.1853 0.7861 0.9944
H -2.8172 0.6375 -2.7818
H 2.2592 -0.3495 1.7264
O 1.1169 1.5249 0.8306
H 0.6698 -0.7639 -1.1854
O 3.3251 -2.0400 -0.0079
H -3.1361 1.7323 0.4419
H 1.5126 -1.9562 1.8906
N 1.5306 -1.2851 -1.1744
O -3.0346 0.9805 -1.9054
C -1.9486 0.8055 -1.1397
C 2.2329 -1.5051 -0.0502
H 1.9774 -1.5145 -2.0433
O 0.2690 -0.5412 1.1605
C -1.2176 1.2741 1.1637
C -2.1665 1.3093 0.2284
C 1.5990 -1.0766 1.2610
H -1.4248 1.6807 2.1450

### Cc1ncoc1NC(=O)NC1(C#N)CCCCC1, C12H16N4O2

Vibrational wavenumbers, cm⁻¹: 20, 26, 54, 65, 91, 113, 120, 138, 154, 212, 226, 256, 259, 288, 310, 338, 392, 403, 428, 448, 457, 460, 481, 525, 560, 581, 655, 667, 676, 691, 762, 789, 806, 840, 845, 866, 875, 926, 950, 955, 966, 982, 995, 1036, 1062, 1071, 1092, 1094, 1111, 1164, 1166, 1176, 1205, 1233, 1253, 1296, 1302, 1310, 1314, 1325, 1352, 1360, 1377, 1391, 1394, 1399, 1428, 1474, 1486, 1488, 1493, 1496, 1499, 1503, 1514, 1543, 1554, 1716, 1785, 2283, 3021, 3028, 3038, 3043, 3044, 3049, 3080, 3086, 3092, 3096, 3119, 3137, 3142, 3279, 3599, 3619
Zero-point energy: 734.9 kJ/mol
Entropy at 298.15 K (vibrations below 60 cm^-1 counted as 60): 552.4 J/(mol K)
Rotational constants (GHz): 0.780, 0.245, 0.231

34
C12H16N4O2
H -0.2236 2.1758 0.7270
N 0.4639 -0.3291 0.3281
H 3.7694 0.2850 -2.9376
N -1.8821 -1.5758 2.5156
H -2.5058 1.4635 2.6345
H -2.5924 2.8708 -0.0723
C 2.8882 0.1806 -2.3073
C 2.4373 -3.3331 -2.1724
H 2.3397 -4.3444 -2.5252
H 3.2849 -1.5374 1.2394
C 2.5908 -1.7873 -0.6949
C 1.4917 -0.6330 1.1796
C -2.9946 2.1602 0.6560
C -3.1328 0.7913 -0.0015
H -1.2886 0.8743 -1.1175
O 2.4158 -3.1497 -0.8392
N 2.5818 -2.2608 -2.8745
C -2.0610 2.0924 1.8591
C -0.6973 1.5317 1.4724
H -3.9748 2.5313 0.9557
N 2.5825 -1.2528 0.5770
C 2.6936 -1.2416 -1.9302
H -1.9269 3.0821 2.2953
H -1.8739 -0.7682 -0.8239
H 0.4570 -0.7883 -0.5683
C -1.7704 0.2248 -0.3815
H 2.0326 0.5496 -2.8720
H -0.0338 1.4647 2.3302
C -1.3840 -0.8204 1.7953
H -3.6306 0.1025 0.6849
O 1.5051 -0.3536 2.3586
H 3.0115 0.7944 -1.4179
H -3.7539 0.8546 -0.8949
C -0.8197 0.1460 0.8225